Reaction enthalpies from bond strengths, computed (isolated molecules, 298.15 K, bond dissociation enthalpies in kJ/mol, machine-learned potential, ±2 kJ/mol):

CC(C)N1CCN(Cl)CC1 + ClCl -> CC(C)Cl + ClN1CCN(Cl)CC1; broken C-N in CC(C)N1CCN(Cl)CC1 332, Cl-Cl in ClCl 242; formed C-Cl in CC(C)Cl 357, N-Cl in ClN1CCN(Cl)CC1 242; ΔH 574 - 599 = -25 kJ/mol

CC(C)N1CCN(N)CC1 + F -> CC(C)F + NN1CCNCC1; broken C-N in CC(C)N1CCN(N)CC1 331, F-H in F 570; formed C-F in CC(C)F 482, N-H in NN1CCNCC1 400; ΔH 901 - 882 = 19 kJ/mol

CC(C)N1CCN(O)CC1 + O -> CC(C)O + ON1CCNCC1; broken C-N in CC(C)N1CCN(O)CC1 328, O-H in O 496; formed C-O in CC(C)O 399, N-H in ON1CCNCC1 397; ΔH 824 - 796 = 28 kJ/mol

CC(C)N1CCN(S(C)(=O)=O)CC1 + OO -> CC(C)N1CCN(O)CC1 + CS(=O)(=O)O; broken N-S in CC(C)N1CCN(S(C)(=O)=O)CC1 306, O-O in OO 210; formed N-O in CC(C)N1CCN(O)CC1 265, S-O in CS(=O)(=O)O 378; ΔH 516 - 643 = -127 kJ/mol

CCN1CCN(Br)CC1 + Br -> CCBr + BrN1CCNCC1; broken C-N in CCN1CCN(Br)CC1 339, Br-H in Br 365; formed C-Br in CCBr 296, N-H in BrN1CCNCC1 394; ΔH 704 - 690 = 14 kJ/mol

CCN1CCN(C(C)=O)CC1 + Cl -> CCCl + CC(=O)N1CCNCC1; broken C-N in CCN1CCN(C(C)=O)CC1 338, Cl-H in Cl 431; formed C-Cl in CCCl 354, N-H in CC(=O)N1CCNCC1 399; ΔH 769 - 753 = 16 kJ/mol

CCN1CCN(C(N)=O)CC1 + C -> CCCN1CCN(C(N)=O)CC1 + [H][H]; broken C-H in CCN1CCN(C(N)=O)CC1 423, C-H in C 438; formed C-C in CCCN1CCN(C(N)=O)CC1 373, H-H in [H][H] 435; ΔH 861 - 808 = 53 kJ/mol

CCN1CCN(CO)CC1 + F -> OCN1CCN(F)CC1 + CC; broken N-C in CCN1CCN(CO)CC1 339, F-H in F 570; formed N-F in OCN1CCN(F)CC1 302, C-H in CC 423; ΔH 909 - 725 = 184 kJ/mol